**Calculated vibrations (gas phase, harmonic)**

C=Cc1c(C)cccc1O, C9H10O:

Harmonic vibrations (cm^-1): 99, 124, 154, 218, 236, 268, 312, 399, 457, 475, 513, 527, 567, 576, 675, 682, 765, 795, 817, 895, 953, 961, 984, 1030, 1035, 1060, 1079, 1096, 1178, 1195, 1248, 1294, 1321, 1336, 1360, 1418, 1452, 1486, 1494, 1515, 1522, 1627, 1662, 1675, 3035, 3097, 3130, 3142, 3151, 3181, 3197, 3212, 3238, 3770
Zero-point energy: 103.9 kcal/mol
Entropy at 298.15 K (vibrations below 60 cm^-1 counted as 60): 389.5 J/(mol K)
Rotational constants (GHz): 1.772, 1.455, 0.822

O=C(Nc1cccc2n[nH]cc12)NC1CCCCC1, C14H18N4O:

Harmonic vibrations (cm^-1): 24, 26, 42, 74, 80, 105, 162, 210, 225, 232, 255, 291, 331, 344, 374, 410, 430, 447, 463, 477, 484, 527, 549, 588, 596, 618, 627, 686, 706, 737, 745, 773, 787, 799, 816, 826, 860, 882, 900, 907, 913, 939, 953, 979, 981, 1032, 1052, 1055, 1072, 1077, 1094, 1110, 1128, 1165, 1177, 1183, 1218, 1222, 1256, 1277, 1286, 1291, 1294, 1310, 1342, 1358, 1362, 1374, 1386, 1388, 1391, 1411, 1414, 1416, 1433, 1486, 1487, 1491, 1494, 1498, 1511, 1511, 1557, 1557, 1610, 1674, 1753, 3002, 3011, 3018, 3025, 3027, 3060, 3074, 3078, 3079, 3084, 3095, 3182, 3197, 3218, 3279, 3608, 3627, 3664
Zero-point energy: 196.9 kcal/mol
Entropy at 298.15 K (vibrations below 60 cm^-1 counted as 60): 536.8 J/(mol K)
Rotational constants (GHz): 0.654, 0.217, 0.191